Reaction enthalpies from bond strengths, computed (isolated molecules, 298.15 K, bond dissociation enthalpies in kJ/mol, ±2 kJ/mol)

COC(=O)c1cocn1 + hydrogen peroxide, OO → Oc1cocn1 + COC(=O)O; broken C-C in COC(=O)c1cocn1 468, O-O in hydrogen peroxide, OO 210; formed C-O in Oc1cocn1 493, C-O in COC(=O)O 468; ΔH 678 - 961 = -283 kJ/mol

CC#CC#CCC(=O)O + hydrogen peroxide, OO → O=C(O)CC#CO + CC#CO; broken C-C in CC#CC#CCC(=O)O 683, O-O in hydrogen peroxide, OO 210; formed C-O in O=C(O)CC#CO 511, C-O in CC#CO 504; ΔH 893 - 1015 = -122 kJ/mol

CC(=O)c1cc(C(F)(F)F)[nH]n1 + methane, C → CC(=O)c1cc(C)[nH]n1 + fluoroform, FC(F)F; broken C-C in CC(=O)c1cc(C(F)(F)F)[nH]n1 477, C-H in methane, C 438; formed C-C in CC(=O)c1cc(C)[nH]n1 468, C-H in fluoroform, FC(F)F 446; ΔH 915 - 914 = 1 kJ/mol